# Calculated conformers (isolated molecules, atoms numbered as in the SMILES, hydrogens last, from a machine-learned potential, ±0.004 eV)

## C1C[C@H]2CC[C@]23SCOC[C@@H]3C1

| conformer | shape | energy above the lowest (eV) |
| --- | --- | --- |
| 1 | differs in other angles | 0.000 |
| 2 | differs in other angles | 0.174 |
| 3 | differs in other angles | 0.286 |

## C1C[C@H]2CC[C@@]23SCOC[C@H]3C1

| conformer | shape | energy above the lowest (eV) |
| --- | --- | --- |
| 1 | differs in other angles | 0.000 |
| 2 | differs in other angles | 0.103 |

## C1C[C@H]2CC[C@@]23SCOC[C@@H]3C1

| conformer | shape | energy above the lowest (eV) |
| --- | --- | --- |
| 1 | differs in other angles | 0.000 |
| 2 | differs in other angles | 0.055 |

## CC(=O)C/C=C/c1ccc(C(F)(F)F)cc1

| conformer | shape | energy above the lowest (eV) |
| --- | --- | --- |
| 1 | C1-C2-C4-C5 168°; C2-C4-C5-C6 -132°; C5-C6-C7-C8 -20°; C9-C10-C11-F12 -93° | 0.000 |
| 2 | C1-C2-C4-C5 172°; C2-C4-C5-C6 -129°; C5-C6-C7-C8 -163°; C9-C10-C11-F12 160° | 0.008 |
| 3 | C1-C2-C4-C5 -87°; C2-C4-C5-C6 115°; C5-C6-C7-C8 -163°; C9-C10-C11-F12 -80° | 0.010 |
| 4 | C1-C2-C4-C5 50°; C2-C4-C5-C6 110°; C5-C6-C7-C8 170°; C9-C10-C11-F12 -132° | 0.032 |
| 5 | C1-C2-C4-C5 -70°; C2-C4-C5-C6 -104°; C5-C6-C7-C8 -15°; C9-C10-C11-F12 -103° | 0.045 |

## CSCC[C@H](C)C(C)=O

| conformer | shape | energy above the lowest (eV) |
| --- | --- | --- |
| 1 | C1-S2-C3-C4 -67°; S2-C3-C4-C5 -56°; C3-C4-C5-C6 -158°; C4-C5-C7-C8 -142° | 0.000 |
| 2 | C1-S2-C3-C4 59°; S2-C3-C4-C5 51°; C3-C4-C5-C6 178°; C4-C5-C7-C8 -148° | 0.047 |
| 3 | C1-S2-C3-C4 180°; S2-C3-C4-C5 55°; C3-C4-C5-C6 177°; C4-C5-C7-C8 -148° | 0.057 |
| 4 | C1-S2-C3-C4 69°; S2-C3-C4-C5 54°; C3-C4-C5-C6 48°; C4-C5-C7-C8 143° | 0.060 |
| 5 | C1-S2-C3-C4 72°; S2-C3-C4-C5 -178°; C3-C4-C5-C6 -174°; C4-C5-C7-C8 -152° | 0.077 |

## C1CC[C@]23CCCN[C@H]2CCC[C@H]3C1

| conformer | shape | energy above the lowest (eV) |
| --- | --- | --- |
| 1 | C5 on C4 axial; C9 on C4 equatorial; C12 on C13 equatorial; C3 on C4 axial; C13 on C4 equatorial; C10 on C9 axial; C3 on C4 equatorial; C5 on C4 axial; N8 on C9 equatorial; C14 on C13 equatorial | 0.000 |
| 2 | differs in other angles | 0.236 |
| 3 | differs in other angles | 0.278 |